Geometry, calculated (gas phase, Å, at the energy minimum)

**O=C(CCO)C[C@H](O)Cl, C5H9ClO3**

Rotational constants (GHz): 2.596, 0.729, 0.659

18
O=C(CCO)C[C@H](O)Cl C5H9ClO3
O -0.662 -0.907 0.743
C -0.198 0.055 0.154
C 1.120 0.662 0.539
C 1.768 -0.035 1.719
O 0.987 0.078 2.892
C -0.955 0.677 -1.001
C -1.429 -0.382 -1.984
O -2.282 -1.303 -1.443
Cl 0.072 -1.181 -2.674
H 1.761 0.625 -0.348
H 0.952 1.721 0.758
H 2.726 0.432 1.938
H 1.952 -1.082 1.471
H 0.215 -0.478 2.759
H -1.837 1.176 -0.593
H -0.342 1.414 -1.514
H -1.907 0.061 -2.850
H -1.941 -1.531 -0.565

**C=C[C@H]1C=C1NC(C)=O, C7H9NO**

Rotational constants (GHz): 4.373, 0.764, 0.684

18
C=C[C@H]1C=C1NC(C)=O C7H9NO
C 2.783 1.835 1.348
C 1.589 1.527 0.841
C 0.859 0.277 1.151
C -0.663 0.235 1.119
C -0.043 -0.340 0.136
N -0.015 -1.018 -1.045
C -1.120 -1.429 -1.775
C -2.454 -1.092 -1.177
O -0.969 -2.019 -2.821
H 3.281 2.761 1.099
H 3.290 1.164 2.029
H 1.092 2.212 0.161
H 1.383 -0.383 1.841
H -1.563 0.533 1.620
H 0.879 -1.242 -1.450
H -2.551 -1.546 -0.191
H -2.551 -0.014 -1.051
H -3.229 -1.463 -1.837

**CC(=O)[C@H](S)NC(=O)c1ccccc1, C10H11NO2S**

Rotational constants (GHz): 1.319, 0.320, 0.279

25
CC(=O)[C@H](S)NC(=O)c1ccccc1 C10H11NO2S
C -0.313 -1.616 3.658
C -0.707 -0.549 2.684
O -1.819 -0.419 2.232
C 0.400 0.434 2.274
S 0.251 1.906 3.309
N 0.349 0.757 0.871
C 0.486 -0.282 -0.003
O 0.764 -1.402 0.400
C 0.301 0.027 -1.449
C 0.407 1.320 -1.962
C 0.226 1.546 -3.321
C -0.064 0.483 -4.170
C -0.165 -0.808 -3.661
C 0.022 -1.037 -2.305
H 0.331 -2.322 3.132
H -1.194 -2.125 4.034
H 0.260 -1.187 4.481
H 1.372 0.001 2.504
H -1.077 2.018 3.164
H -0.177 1.568 0.595
H 0.662 2.147 -1.314
H 0.318 2.547 -3.717
H -0.206 0.661 -5.227
H -0.388 -1.634 -4.321
H -0.043 -2.032 -1.888

**FC(F)(F)[C@H]1CN(S)CCO1, C5H8F3NOS**

Rotational constants (GHz): 1.777, 0.572, 0.479

19
FC(F)(F)[C@H]1CN(S)CCO1 C5H8F3NOS
F -1.055 -1.796 2.437
C 0.086 -1.150 2.161
F 0.113 -0.046 2.907
F 1.094 -1.928 2.548
C 0.158 -0.847 0.678
C -1.008 0.016 0.218
N -0.827 0.290 -1.204
S -2.151 1.059 -1.924
C 0.452 0.950 -1.448
C 1.566 0.068 -0.925
O 1.389 -0.206 0.457
H 0.125 -1.809 0.154
H -1.951 -0.507 0.358
H -1.022 0.945 0.804
H -2.138 2.237 -1.257
H 0.564 1.105 -2.520
H 0.489 1.927 -0.945
H 2.529 0.564 -1.015
H 1.588 -0.872 -1.486